## Conformers (calculated, isolated molecules, atoms numbered as in the SMILES, hydrogens last, from a machine-learned potential, ±0.004 eV)

### O=C(O)[C@@H](COC(F)(F)F)Cc1ccccc1

conformer  shape                                                                                      relative energy (eV)
1          O1-C2-O3-H18 0°; O1-C2-C4-C5 -5°; C2-C4-C5-O6 -176°; C4-C5-O6-C7 -179°; C5-O6-C7-F8 61°    0.000
2          O1-C2-O3-H18 -1°; O1-C2-C4-C5 -55°; C2-C4-C5-O6 -64°; C4-C5-O6-C7 176°; C5-O6-C7-F8 60°    0.033
3          O1-C2-O3-H18 0°; O1-C2-C4-C5 -37°; C2-C4-C5-O6 -67°; C4-C5-O6-C7 177°; C5-O6-C7-F8 -60°    0.034
4          O1-C2-O3-H18 0°; O1-C2-C4-C5 22°; C2-C4-C5-O6 72°; C4-C5-O6-C7 -177°; C5-O6-C7-F8 -59°     0.034
5          O1-C2-O3-H18 -1°; O1-C2-C4-C5 -72°; C2-C4-C5-O6 -174°; C4-C5-O6-C7 -178°; C5-O6-C7-F8 61°  0.047

### O=C(O)[C@@H](COC(F)(F)F)c1ccco1

conformer  shape                                                                                      relative energy (eV)
1          O1-C2-O3-H16 -1°; O1-C2-C4-C5 -4°; C2-C4-C5-O6 -172°; C4-C5-O6-C7 -171°; C5-O6-C7-F8 62°   0.000
2          O1-C2-O3-H16 -1°; O1-C2-C4-C5 -28°; C2-C4-C5-O6 -68°; C4-C5-O6-C7 170°; C5-O6-C7-F8 59°    0.000
3          O1-C2-O3-H16 -1°; O1-C2-C4-C5 -42°; C2-C4-C5-O6 -62°; C4-C5-O6-C7 -101°; C5-O6-C7-F8 -64°  0.005
4          O1-C2-O3-H16 -1°; O1-C2-C4-C5 -2°; C2-C4-C5-O6 -179°; C4-C5-O6-C7 97°; C5-O6-C7-F8 64°     0.021
5          O1-C2-O3-H16 -1°; O1-C2-C4-C5 133°; C2-C4-C5-O6 -60°; C4-C5-O6-C7 173°; C5-O6-C7-F8 -62°   0.033

### O=C(O)[C@@H](COC(F)(F)F)c1ccncc1

conformer  shape                                                                                     relative energy (eV)
1          O1-C2-O3-H17 -1°; O1-C2-C4-C5 -37°; C2-C4-C5-O6 -66°; C4-C5-O6-C7 172°; C5-O6-C7-F8 179°  0.000
2          O1-C2-O3-H17 0°; O1-C2-C4-C5 -38°; C2-C4-C5-O6 -62°; C4-C5-O6-C7 -100°; C5-O6-C7-F8 57°   0.019
3          O1-C2-O3-H17 -2°; O1-C2-C4-C5 -27°; C2-C4-C5-O6 178°; C4-C5-O6-C7 97°; C5-O6-C7-F8 -57°   0.047
4          O1-C2-O3-H17 -1°; O1-C2-C4-C5 137°; C2-C4-C5-O6 -58°; C4-C5-O6-C7 171°; C5-O6-C7-F8 -62°  0.053
5          O1-C2-O3-H17 1°; O1-C2-C4-C5 -128°; C2-C4-C5-O6 58°; C4-C5-O6-C7 178°; C5-O6-C7-F8 -60°   0.079

### O=C(O)[C@@H](COc1ccccc1)C(F)F

conformer  shape                                                                                      relative energy (eV)
1          O1-C2-O3-H16 1°; O1-C2-C4-C5 -115°; C2-C4-C5-O6 58°; C4-C5-O6-C7 -178°; C5-O6-C7-C8 178°   0.000
2          O1-C2-O3-H16 0°; O1-C2-C4-C5 -60°; C2-C4-C5-O6 -61°; C4-C5-O6-C7 179°; C5-O6-C7-C8 179°    0.026
3          O1-C2-O3-H16 0°; O1-C2-C4-C5 -15°; C2-C4-C5-O6 -74°; C4-C5-O6-C7 177°; C5-O6-C7-C8 -178°   0.051
4          O1-C2-O3-H16 -2°; O1-C2-C4-C5 -13°; C2-C4-C5-O6 -175°; C4-C5-O6-C7 -180°; C5-O6-C7-C8 -1°  0.054

### O=C(O)[C@@H](CS)Oc1ccccc1

conformer  shape                                                                                     relative energy (eV)
1          O1-C2-O3-H14 1°; O1-C2-C4-C5 89°; C2-C4-C5-S6 -171°; C4-C5-S6-H18 -60°; C2-C4-O7-C8 70°   0.000
2          O1-C2-O3-H14 1°; O1-C2-C4-C5 -96°; C2-C4-C5-S6 -174°; C4-C5-S6-H18 -59°; C2-C4-O7-C8 73°  0.010
3          O1-C2-O3-H14 -179°; O1-C2-C4-C5 54°; C2-C4-C5-S6 63°; C4-C5-S6-H18 68°; C2-C4-O7-C8 164°  0.036
4          O1-C2-O3-H14 -176°; O1-C2-C4-C5 75°; C2-C4-C5-S6 60°; C4-C5-S6-H18 -80°; C2-C4-O7-C8 81°  0.042
5          O1-C2-O3-H14 1°; O1-C2-C4-C5 95°; C2-C4-C5-S6 -71°; C4-C5-S6-H18 58°; C2-C4-O7-C8 67°     0.049

### O=C(O)[C@@H](C[SiH3])B(O)O

conformer  shape                                                                                                                     relative energy (eV)
1          O1-C2-O3-H10 0°; O1-C2-C4-C5 -88°; C2-C4-C5-Si6 -175°; C2-C4-B7-O8 -23°; C4-B7-O8-H17 4°; hydrogen bond O8-H···O1 1.93 Å  0.000
2          O1-C2-O3-H10 1°; O1-C2-C4-C5 -73°; C2-C4-C5-Si6 -63°; C2-C4-B7-O8 -28°; C4-B7-O8-H17 5°; hydrogen bond O8-H···O1 1.98 Å   0.001
3          O1-C2-O3-H10 -1°; O1-C2-C4-C5 -20°; C2-C4-C5-Si6 -70°; C2-C4-B7-O8 51°; C4-B7-O8-H17 -5°                                  0.140
4          O1-C2-O3-H10 -2°; O1-C2-C4-C5 -12°; C2-C4-C5-Si6 74°; C2-C4-B7-O8 162°; C4-B7-O8-H17 175°                                 0.277
5          O1-C2-O3-H10 1°; O1-C2-C4-C5 141°; C2-C4-C5-Si6 -65°; C2-C4-B7-O8 -1°; C4-B7-O8-H17 179°                                  0.295